Computed geometry (isolated molecules, Å, at the energy minimum):

24
C7H11F3N2O
H -2.189 -0.183 -0.189
C 2.223 0.220 -0.641
C -0.006 1.188 -1.233
H -0.858 -2.049 0.590
H 3.193 -0.190 1.085
F -0.946 0.145 2.810
C -0.615 1.241 0.163
C 0.155 -1.290 -1.008
H 1.571 -0.841 0.985
C -1.319 -0.074 0.476
H -1.327 2.061 0.239
H -0.642 -1.439 -1.750
H -0.807 1.112 -1.974
N -0.388 -1.187 0.349
O 3.071 0.954 -1.116
H 1.212 -0.103 -2.436
H 0.166 1.406 0.907
H 0.550 2.099 -1.444
F -2.818 0.864 2.023
C 0.916 -0.026 -1.389
C -1.878 -0.076 1.882
F -2.450 -1.257 2.169
H 0.810 -2.160 -1.042
N 2.375 -0.414 0.547

Structure: NC(=O)[C@@H]1CC[C@H](C(F)(F)F)NC1

26
C8H11N5O2
H -1.486 0.271 -1.015
C -1.153 0.636 1.541
C 0.928 -0.800 -2.508
N 0.247 -0.432 -3.555
C 1.233 0.370 1.777
H 1.240 0.272 2.864
H -2.884 1.277 -1.257
C 0.180 1.383 1.341
H -1.334 -1.300 0.493
H 2.218 -1.271 -0.422
O -3.078 1.986 1.114
H 0.217 2.312 1.904
N 2.302 -1.123 -4.098
N -2.234 0.830 -0.636
N 0.392 -0.753 -1.233
N 2.199 -1.227 -2.855
H 0.315 1.627 0.286
C -2.252 1.210 0.666
H -1.106 -1.425 2.225
H 2.244 0.624 1.458
C 1.169 -1.022 -0.252
H -1.494 0.799 2.562
C -0.811 -0.864 1.341
O 1.094 -0.621 -4.590
H 1.143 -1.810 1.684
C 0.713 -0.952 1.166

Structure: NC(=O)[C@@H]1CC[C@H](/C=N/c2nnon2)C1

39
C17H19NO2
C -0.355 -2.893 2.481
C 0.859 0.597 -3.056
H 1.147 -4.242 2.225
C 1.182 1.506 -2.018
H -1.473 1.900 0.967
H 3.541 1.091 -5.085
C 2.384 2.255 -2.129
H -2.619 -2.174 3.212
H -1.995 -1.093 0.692
H -2.407 0.845 2.993
C -1.695 -0.212 1.268
C -1.753 1.024 0.376
H -0.600 -0.840 -3.733
O -1.204 -3.529 1.884
H -2.079 -0.570 -1.792
H 1.467 -0.240 -4.952
H 0.081 0.449 2.282
C -0.847 0.916 -0.819
C -0.342 -0.146 -2.943
C 2.877 1.196 -4.239
H 3.474 3.575 -1.300
H 0.407 -0.848 1.135
N 0.897 -3.387 2.687
C -1.166 0.008 -1.860
O 2.654 3.117 -1.105
H 1.622 -2.816 3.075
C -0.315 -0.481 1.865
C 3.213 2.105 -3.211
H 4.125 2.684 -3.277
C 0.312 1.648 -0.910
C 1.727 0.456 -4.167
C -0.585 -1.489 3.009
C -2.060 -1.261 3.411
H -3.634 -0.210 2.294
H -2.783 1.175 0.043
H 0.095 -1.312 3.843
H -2.155 -1.029 4.470
C -2.570 -0.125 2.515
H 0.575 2.349 -0.130

Structure: NC(=O)[C@@H]1CC[C@@H](Cc2ccc3cccc(O)c3c2)C1

40
C14H16ClN3O5S
H -0.235 0.365 -1.047
H 0.373 1.598 0.682
H 3.524 -2.700 0.512
O -3.627 1.399 0.009
N -2.381 -2.258 0.711
H -0.030 -1.453 -2.319
C -2.770 -1.051 0.560
C -2.438 1.187 -0.114
H -2.843 3.612 -1.422
S -0.620 4.570 -1.079
O -3.424 -2.969 1.366
C -1.474 2.291 -0.333
H 1.872 4.770 0.883
H 2.418 2.411 1.438
H -3.930 -4.730 2.092
C -3.081 -4.256 1.591
C 2.750 2.852 0.503
O -2.054 -4.791 1.305
H 1.054 -3.274 -1.221
C -0.611 -0.490 -0.496
Cl 4.424 3.414 0.775
O 2.323 -0.189 -0.982
H -3.732 -0.675 0.884
H 2.785 2.080 -0.261
C 0.471 3.564 -0.200
C -1.873 3.423 -0.993
H 2.299 4.490 -0.793
N 3.493 -1.921 -0.117
C 1.871 4.018 0.092
H -1.482 -2.168 -1.607
N -1.937 -0.125 -0.034
H -0.244 -3.391 -0.010
C 0.371 -2.708 -0.590
C -0.125 2.382 0.132
H 4.340 -1.610 -0.554
H 1.363 -2.240 1.313
C -0.508 -1.743 -1.387
O 0.209 -0.719 0.643
C 1.113 -1.765 0.364
C 2.363 -1.197 -0.298

Structure: NC(=O)[C@@H]1CC[C@@H](N(/C=N/OC=O)C(=O)c2csc(CCCl)c2)O1